**Conformers, computed (gas phase, atoms numbered as in the SMILES, hydrogens last, ±0.004 eV)**

**COC(=O)C(=O)CC(=O)c1ccc(F)cc1**

conformer: shape, ΔE (eV)
- 1: C1-O2-C3-O4 -2°; O2-C3-C5-O6 24°; C3-C5-C7-C8 65°; C5-C7-C8-O9 3°; C7-C8-C10-C11 179°, 0.000
- 2: C1-O2-C3-O4 -3°; O2-C3-C5-O6 157°; C3-C5-C7-C8 -61°; C5-C7-C8-O9 -1°; C7-C8-C10-C11 180°, 0.069

**COC(=O)C(=O)CC(=O)c1ccc([N+](=O)[O-])cc1**

- 1: C1-O2-C3-O4 -1°; O2-C3-C5-O6 22°; C3-C5-C7-C8 66°; C5-C7-C8-O9 4°; C7-C8-C10-C11 0°, 0.000
- 2: C1-O2-C3-O4 -1°; O2-C3-C5-O6 19°; C3-C5-C7-C8 66°; C5-C7-C8-O9 7°; C7-C8-C10-C11 179°, 0.000

**COC(=O)CC(=O)C(C)(C)C**

- 1: C1-O2-C3-O4 -4°; O2-C3-C5-C6 -92°; C3-C5-C6-O7 15°; C5-C6-C8-C9 78°, 0.000
- 2: C1-O2-C3-O4 5°; O2-C3-C5-C6 78°; C3-C5-C6-O7 13°; C5-C6-C8-C9 -164°, 0.001
- 3: C1-O2-C3-O4 0°; O2-C3-C5-C6 -166°; C3-C5-C6-O7 82°; C5-C6-C8-C9 49°, 0.019
- 4: C1-O2-C3-O4 0°; O2-C3-C5-C6 -32°; C3-C5-C6-O7 101°; C5-C6-C8-C9 42°, 0.022
- 5: C1-O2-C3-O4 -1°; O2-C3-C5-C6 -177°; C3-C5-C6-O7 103°; C5-C6-C8-C9 124°, 0.033

**COC(=O)CC(=O)C(C)C**

- 1: C1-O2-C3-O4 0°; O2-C3-C5-C6 72°; C3-C5-C6-O7 -143°; C5-C6-C8-C9 62°, 0.000
- 2: C1-O2-C3-O4 0°; O2-C3-C5-C6 174°; C3-C5-C6-O7 -109°; C5-C6-C8-C9 92°, 0.002
- 3: C1-O2-C3-O4 -4°; O2-C3-C5-C6 -90°; C3-C5-C6-O7 12°; C5-C6-C8-C9 84°, 0.009
- 4: C1-O2-C3-O4 0°; O2-C3-C5-C6 -91°; C3-C5-C6-O7 133°; C5-C6-C8-C9 98°, 0.016